**Reaction thermochemistry, calculated (gas phase, 298.15 K, ±3 kJ/mol)**

{"reaction": "C#Cc1nccc(C(C)C)n1 + chlorine, ClCl ⇌ C#Cc1nccc(C(C)CCl)n1 + hydrogen chloride, Cl", "delta_h_kj_per_mol": -120.6, "delta_g_kj_per_mol": -117.7, "log10_k": 20.6}
{"reaction": "C#Cc1nccc(C(N)=O)n1 + nitric acid, O[N+](=O)[O-] ⇌ C#Cc1ncc([N+](=O)[O-])c(C(N)=O)n1 + water, O", "delta_h_kj_per_mol": -74.3, "delta_g_kj_per_mol": -68.7, "log10_k": 12.0}